**Conformers of CSc1cccc(/C=C\CC(C)(C)C)c1 (calculated, gas phase, atoms numbered as in the SMILES, hydrogens last, ±0.004 eV)**

{"conformer": "1", "shape": "C1-S2-C3-C4 -176°; C6-C7-C8-C9 128°; C8-C9-C10-C11 -106°; C9-C10-C11-C12 -58°", "delta_e_ev": 0.000}
{"conformer": "2", "shape": "C1-S2-C3-C4 0°; C6-C7-C8-C9 -128°; C8-C9-C10-C11 107°; C9-C10-C11-C12 177°", "delta_e_ev": 0.004}
{"conformer": "3", "shape": "C1-S2-C3-C4 -5°; C6-C7-C8-C9 126°; C8-C9-C10-C11 -109°; C9-C10-C11-C12 63°", "delta_e_ev": 0.005}
{"conformer": "4", "shape": "C1-S2-C3-C4 1°; C6-C7-C8-C9 54°; C8-C9-C10-C11 107°; C9-C10-C11-C12 58°", "delta_e_ev": 0.009}